Conformers (calculated, isolated molecules, atoms numbered as in the SMILES, hydrogens last, from a machine-learned potential, ±0.4 kJ/mol)

CC(=O)N[C@@](O)(C#N)Cc1ccc(C#N)cc1:

| conformer | shape | relative energy (kJ/mol) |
| --- | --- | --- |
| 1 | C1-C2-N4-C5 -172°; C2-N4-C5-O6 -54°; N4-C5-O6-H22 54°; N4-C5-C9-C10 -52°; C5-C9-C10-C11 99°; hydrogen bond O6-H···O3 1.93 Å | 0.00 |
| 2 | C1-C2-N4-C5 -175°; C2-N4-C5-O6 -54°; N4-C5-O6-H22 54°; N4-C5-C9-C10 -51°; C5-C9-C10-C11 -79°; hydrogen bond O6-H···O3 1.94 Å | 0.29 |
| 3 | C1-C2-N4-C5 176°; C2-N4-C5-O6 -50°; N4-C5-O6-H22 56°; N4-C5-C9-C10 52°; C5-C9-C10-C11 71°; hydrogen bond O6-H···O3 1.98 Å | 2.55 |
| 4 | C1-C2-N4-C5 172°; C2-N4-C5-O6 -50°; N4-C5-O6-H22 56°; N4-C5-C9-C10 53°; C5-C9-C10-C11 -108°; hydrogen bond O6-H···O3 1.99 Å | 2.86 |
| 5 | C1-C2-N4-C5 -175°; C2-N4-C5-O6 -52°; N4-C5-O6-H22 55°; N4-C5-C9-C10 -178°; C5-C9-C10-C11 -84°; hydrogen bond O6-H···O3 1.95 Å | 4.84 |

CC(=O)NC[C@@](O)(C#N)C(=O)O:

| conformer | shape | relative energy (kJ/mol) |
| --- | --- | --- |
| 1 | C1-C2-N4-C5 174°; C2-N4-C5-C6 71°; N4-C5-C6-O7 -76°; C5-C6-O7-H19 27°; C5-C6-C10-O11 -56°; hydrogen bond O7-H···O3 1.71 Å; hydrogen bond O12-H···O7 1.86 Å | 0.00 |
| 2 | C1-C2-N4-C5 175°; C2-N4-C5-C6 -71°; N4-C5-C6-O7 -127°; C5-C6-O7-H19 -133°; C5-C6-C10-O11 126°; hydrogen bond O7-H···O11 1.92 Å; hydrogen bond O12-H···O3 1.62 Å | 0.72 |
| 3 | C1-C2-N4-C5 -175°; C2-N4-C5-C6 88°; N4-C5-C6-O7 54°; C5-C6-O7-H19 -115°; C5-C6-C10-O11 106°; hydrogen bond O7-H···O11 2.01 Å | 10.62 |
| 4 | C1-C2-N4-C5 -179°; C2-N4-C5-C6 90°; N4-C5-C6-O7 54°; C5-C6-O7-H19 -116°; C5-C6-C10-O11 107°; hydrogen bond O7-H···O11 2.01 Å | 11.00 |
| 5 | C1-C2-N4-C5 176°; C2-N4-C5-C6 -91°; N4-C5-C6-O7 -173°; C5-C6-O7-H19 -109°; C5-C6-C10-O11 101°; hydrogen bond O7-H···O11 2.02 Å | 14.37 |

CC(=O)NC[C@@](O)(C#N)CC(=O)O:

| conformer | shape | relative energy (kJ/mol) |
| --- | --- | --- |
| 1 | C1-C2-N4-C5 -175°; C2-N4-C5-C6 -93°; N4-C5-C6-O7 -174°; C5-C6-O7-H20 -72°; C5-C6-C10-C11 65°; hydrogen bond O7-H···O12 1.95 Å | 0.00 |
| 2 | C1-C2-N4-C5 177°; C2-N4-C5-C6 70°; N4-C5-C6-O7 -81°; C5-C6-O7-H20 35°; C5-C6-C10-C11 -67°; hydrogen bond O7-H···O3 1.78 Å | 0.08 |
| 3 | C1-C2-N4-C5 -175°; C2-N4-C5-C6 -77°; N4-C5-C6-O7 76°; C5-C6-O7-H20 -20°; C5-C6-C10-C11 -53°; hydrogen bond O7-H···O3 1.81 Å | 0.47 |
| 4 | C1-C2-N4-C5 -176°; C2-N4-C5-C6 -80°; N4-C5-C6-O7 60°; C5-C6-O7-H20 9°; C5-C6-C10-C11 62°; hydrogen bond O7-H···O3 1.77 Å; hydrogen bond O13-H···O7 1.89 Å | 0.84 |
| 5 | C1-C2-N4-C5 179°; C2-N4-C5-C6 70°; N4-C5-C6-O7 -81°; C5-C6-O7-H20 33°; C5-C6-C10-C11 63°; hydrogen bond O7-H···O3 1.77 Å | 3.67 |

CC(=O)NC[C@@](O)(C#N)CCO:

| conformer | shape | relative energy (kJ/mol) |
| --- | --- | --- |
| 1 | C1-C2-N4-C5 180°; C2-N4-C5-C6 69°; N4-C5-C6-O7 -79°; C5-C6-O7-H19 32°; C5-C6-C10-C11 -79°; hydrogen bond O7-H···O3 1.78 Å | 0.00 |
| 2 | C1-C2-N4-C5 -179°; C2-N4-C5-C6 -99°; N4-C5-C6-O7 -170°; C5-C6-O7-H19 -100°; C5-C6-C10-C11 64°; hydrogen bond O7-H···O12 1.84 Å | 3.58 |
| 3 | C1-C2-N4-C5 177°; C2-N4-C5-C6 73°; N4-C5-C6-O7 -76°; C5-C6-O7-H19 27°; C5-C6-C10-C11 -69°; hydrogen bond O7-H···O3 1.78 Å | 4.06 |
| 4 | C1-C2-N4-C5 -180°; C2-N4-C5-C6 72°; N4-C5-C6-O7 -77°; C5-C6-O7-H19 28°; C5-C6-C10-C11 169°; hydrogen bond O7-H···O3 1.80 Å | 10.51 |
| 5 | C1-C2-N4-C5 -178°; C2-N4-C5-C6 69°; N4-C5-C6-O7 -81°; C5-C6-O7-H19 34°; C5-C6-C10-C11 62°; hydrogen bond O7-H···O3 1.80 Å | 10.55 |

CC(=O)NC[C@@](O)(C#N)CCl:

| conformer | shape | relative energy (kJ/mol) |
| --- | --- | --- |
| 1 | C1-C2-N4-C5 -180°; C2-N4-C5-C6 69°; N4-C5-C6-O7 -79°; C5-C6-O7-H18 31°; C5-C6-C10-Cl11 -65°; hydrogen bond O7-H···O3 1.76 Å | 0.00 |
| 2 | C1-C2-N4-C5 -171°; C2-N4-C5-C6 -76°; N4-C5-C6-O7 77°; C5-C6-O7-H18 -24°; C5-C6-C10-Cl11 -54°; hydrogen bond O7-H···O3 1.78 Å | 2.76 |
| 3 | C1-C2-N4-C5 179°; C2-N4-C5-C6 71°; N4-C5-C6-O7 -79°; C5-C6-O7-H18 29°; C5-C6-C10-Cl11 54°; hydrogen bond O7-H···O3 1.78 Å | 5.19 |
| 4 | C1-C2-N4-C5 -180°; C2-N4-C5-C6 -92°; N4-C5-C6-O7 -172°; C5-C6-O7-H18 -170°; C5-C6-C10-Cl11 175° | 7.67 |
| 5 | C1-C2-N4-C5 180°; C2-N4-C5-C6 96°; N4-C5-C6-O7 58°; C5-C6-O7-H18 -170°; C5-C6-C10-Cl11 175° | 8.94 |

CC(=O)NC[C@@](O)(C#N)OC(F)(F)F:

| conformer | shape | relative energy (kJ/mol) |
| --- | --- | --- |
| 1 | C1-C2-N4-C5 177°; C2-N4-C5-C6 80°; N4-C5-C6-O7 -59°; C5-C6-O7-H21 -11°; C5-C6-O10-C11 164°; hydrogen bond O7-H···O3 1.81 Å | 0.00 |
| 2 | C1-C2-N4-C5 -177°; C2-N4-C5-C6 -71°; N4-C5-C6-O7 73°; C5-C6-O7-H21 -25°; C5-C6-O10-C11 163°; hydrogen bond O7-H···O3 1.72 Å | 0.02 |
| 3 | C1-C2-N4-C5 173°; C2-N4-C5-C6 81°; N4-C5-C6-O7 -57°; C5-C6-O7-H21 -12°; C5-C6-O10-C11 -163°; hydrogen bond O7-H···O3 1.82 Å | 3.82 |
| 4 | C1-C2-N4-C5 172°; C2-N4-C5-C6 82°; N4-C5-C6-O7 -56°; C5-C6-O7-H21 -13°; C5-C6-O10-C11 -162°; hydrogen bond O7-H···O3 1.83 Å | 4.55 |
| 5 | C1-C2-N4-C5 -178°; C2-N4-C5-C6 -72°; N4-C5-C6-O7 74°; C5-C6-O7-H21 -24°; C5-C6-O10-C11 -162°; hydrogen bond O7-H···O3 1.74 Å | 5.16 |